**Calculated conformers (isolated molecules, atoms numbered as in the SMILES, hydrogens last, ±0.4 kJ/mol)**

c1nnncc1CS[C@H]1C[C@H]2CCCC[C@H]2CCCN1:

{"conformer": "1", "shape": "C5-C6-C7-S8 -69°; C6-C7-S8-C9 -60°; C7-S8-C9-C10 -179°; C10 on C11 axial; C17 on C16 equatorial", "energy_above_the_lowest_kj_per_mol": 0.00}
{"conformer": "2", "shape": "C5-C6-C7-S8 121°; C6-C7-S8-C9 -74°; C7-S8-C9-C10 84°; C10 on C11 equatorial; C17 on C16 axial", "energy_above_the_lowest_kj_per_mol": 4.20}
{"conformer": "3", "shape": "C5-C6-C7-S8 -76°; C6-C7-S8-C9 153°; C7-S8-C9-C10 175°; C10 on C11 axial; C17 on C16 equatorial", "energy_above_the_lowest_kj_per_mol": 8.23}
{"conformer": "4", "shape": "C5-C6-C7-S8 -59°; C6-C7-S8-C9 -62°; C7-S8-C9-C10 180°; C10 on C11 equatorial; C17 on C16 axial", "energy_above_the_lowest_kj_per_mol": 11.54}
{"conformer": "5", "shape": "C5-C6-C7-S8 -119°; C6-C7-S8-C9 56°; C7-S8-C9-C10 53°; C10 on C11 axial; C17 on C16 equatorial", "energy_above_the_lowest_kj_per_mol": 12.96}

c1nnncc1CS[C@H]1C[C@@H]2CCCC[C@@H]2CCCN1:

{"conformer": "1", "shape": "C5-C6-C7-S8 -57°; C6-C7-S8-C9 -74°; C7-S8-C9-C10 -78°; C10 on C11 axial; C17 on C16 equatorial", "energy_above_the_lowest_kj_per_mol": 0.00}
{"conformer": "2", "shape": "C5-C6-C7-S8 -134°; C6-C7-S8-C9 79°; C7-S8-C9-C10 175°", "energy_above_the_lowest_kj_per_mol": 13.10}
{"conformer": "3", "shape": "C5-C6-C7-S8 -47°; C6-C7-S8-C9 -80°; C7-S8-C9-C10 70°", "energy_above_the_lowest_kj_per_mol": 13.13}
{"conformer": "4", "shape": "C5-C6-C7-S8 63°; C6-C7-S8-C9 54°; C7-S8-C9-C10 66°", "energy_above_the_lowest_kj_per_mol": 16.39}
{"conformer": "5", "shape": "C5-C6-C7-S8 -116°; C6-C7-S8-C9 60°; C7-S8-C9-C10 73°", "energy_above_the_lowest_kj_per_mol": 17.48}